Computed electron affinities of radicals (gas phase, 298.15 K, ±0.8 kcal/mol)

{"radical": "CCc1coc(C=Cn2cncn2)c1[N]C(=O)c1cnccn1", "anion": "CCc1coc(C=Cn2cncn2)c1[N-]C(=O)c1cnccn1", "electron_affinity_kcal_per_mol": 71.0}